Electron affinities of radicals (computed, gas phase, 298.15 K, ±0.5 kcal/mol):

| radical | anion | electron affinity (kcal/mol) |
| --- | --- | --- |
| COC(=O)OCC[NH] | COC(=O)OCC[NH-] | 24.7 |